**Calculated deprotonation enthalpies of O=C1CC1C1CO1 (gas phase, 298.15 K, ±0.4 kcal/mol)**

ion formed	atom	deprotonation enthalpy (kcal/mol)
O=C1[CH-]C1C1CO1	C	359.0
O=C1C[C-]1C1CO1	C	359.4